**Conformers, computed (gas phase, atoms numbered as in the SMILES, hydrogens last, machine-learned potential, ±0.1 kcal/mol)**

**CN(C)CC(=O)Nc1cccc(Cl)c1**

conformer	shape	relative energy (kcal/mol)
1	C1-N2-C4-C5 161°; N2-C4-C5-O6 156°; C4-C5-N7-C8 -178°; C5-N7-C8-C9 2°; hydrogen bond N7-H···N2 2.13 Å	0.00
2	C1-N2-C4-C5 161°; N2-C4-C5-O6 157°; C4-C5-N7-C8 -179°; C5-N7-C8-C9 -178°; hydrogen bond N7-H···N2 2.14 Å	0.10
3	C1-N2-C4-C5 -71°; N2-C4-C5-O6 19°; C4-C5-N7-C8 -177°; C5-N7-C8-C9 -1°	5.44
4	C1-N2-C4-C5 -65°; N2-C4-C5-O6 75°; C4-C5-N7-C8 176°; C5-N7-C8-C9 5°	5.52
5	C1-N2-C4-C5 -57°; N2-C4-C5-O6 -64°; C4-C5-N7-C8 -179°; C5-N7-C8-C9 3°	5.53

**C=C(C)CC(=O)OCCl**

conformer	shape	relative energy (kcal/mol)
1	C1-C2-C4-C5 113°; C2-C4-C5-O6 2°; C4-C5-O7-C8 -177°; C5-O7-C8-Cl9 85°	0.00
2	C1-C2-C4-C5 -112°; C2-C4-C5-O6 4°; C4-C5-O7-C8 -178°; C5-O7-C8-Cl9 179°	1.81
3	C1-C2-C4-C5 108°; C2-C4-C5-O6 81°; C4-C5-O7-C8 177°; C5-O7-C8-Cl9 -180°	1.88
4	C1-C2-C4-C5 105°; C2-C4-C5-O6 78°; C4-C5-O7-C8 177°; C5-O7-C8-Cl9 179°	1.89

**c1c[nH]c(SC[C@@H]2CCCS2)n1**

conformer	shape	relative energy (kcal/mol)
1	N3-C4-S5-C6 176°; C4-S5-C6-C7 100°; S5-C6-C7-C8 -71°	0.00
2	N3-C4-S5-C6 178°; C4-S5-C6-C7 -77°; S5-C6-C7-C8 -69°	0.25
3	N3-C4-S5-C6 -171°; C4-S5-C6-C7 76°; S5-C6-C7-C8 -179°	0.47
4	N3-C4-S5-C6 -173°; C4-S5-C6-C7 78°; S5-C6-C7-C8 -179°	0.60
5	N3-C4-S5-C6 -177°; C4-S5-C6-C7 -79°; S5-C6-C7-C8 -63°	0.67

**C[Si](C)(C)C(=O)/C=C/[C@@H](O)c1cccs1**

conformer	shape	relative energy (kcal/mol)
1	C1-Si2-C5-O6 116°; Si2-C5-C7-C8 1°; C7-C8-C9-O10 130°; C8-C9-O10-H28 168°; C8-C9-C11-C12 110°	0.00
2	C1-Si2-C5-O6 1°; Si2-C5-C7-C8 -2°; C7-C8-C9-O10 130°; C8-C9-O10-H28 171°; C8-C9-C11-C12 -84°	0.62
3	C1-Si2-C5-O6 120°; Si2-C5-C7-C8 1°; C7-C8-C9-O10 -3°; C8-C9-O10-H28 167°; C8-C9-C11-C12 -63°	0.63

**C[Si](C)(C)C(=O)/C=C\[C@@H](O)c1cccs1**

conformer	shape	relative energy (kcal/mol)
1	C1-Si2-C5-O6 -113°; Si2-C5-C7-C8 -136°; C7-C8-C9-O10 -64°; C8-C9-O10-H28 55°; C8-C9-C11-C12 -124°; hydrogen bond O10-H···O6 1.83 Å	0.00
2	C1-Si2-C5-O6 111°; Si2-C5-C7-C8 152°; C7-C8-C9-O10 74°; C8-C9-O10-H28 -70°; C8-C9-C11-C12 -122°; hydrogen bond O10-H···O6 1.96 Å	0.07
3	C1-Si2-C5-O6 -56°; Si2-C5-C7-C8 -162°; C7-C8-C9-O10 146°; C8-C9-O10-H28 175°; C8-C9-C11-C12 98°	0.42
4	C1-Si2-C5-O6 -17°; Si2-C5-C7-C8 -168°; C7-C8-C9-O10 148°; C8-C9-O10-H28 173°; C8-C9-C11-C12 104°	0.57
5	C1-Si2-C5-O6 8°; Si2-C5-C7-C8 169°; C7-C8-C9-O10 -32°; C8-C9-O10-H28 56°; C8-C9-C11-C12 116°; hydrogen bond O10-H···O6 1.77 Å	0.79

**CN(C)Cc1nn[nH]n1**

conformer	shape	relative energy (kcal/mol)
1	C1-N2-C4-C5 64°; N2-C4-C5-N6 89°	0.00
2	C1-N2-C4-C5 171°; N2-C4-C5-N6 96°	0.45
3	C1-N2-C4-C5 69°; N2-C4-C5-N6 83°	0.70